# Computed enthalpies of isomers (isolated molecules, 298.15 K, ±1 kJ/mol)

## C10H14N4O2

| isomer | relative enthalpy (kJ/mol) |
| --- | --- |
| O=C(N[C@@H]1C[C@H]2CCO[C@H]2C1)c1c[nH]nn1 | 0 |
| O=C(N[C@@H]1C[C@@H]2CCO[C@@H]2C1)c1c[nH]nn1 | 1 |
| O=C(N[C@@H]1C[C@H]2CCO[C@@H]2C1)c1c[nH]nn1 | 54 |
| O=C(N[C@@H]1C[C@@H]2CCO[C@H]2C1)c1c[nH]nn1 | 55 |

## C8H13NO

| isomer | relative enthalpy (kJ/mol) |
| --- | --- |
| C=CC(=C)CO/C=C/CN | 0 |
| C=CC(=C)CO/C=C\CN | 4 |